Computed conformers of C#CCCC(=O)OC(=O)CC1CCC1 (gas phase, atoms numbered as in the SMILES, hydrogens last, from a machine-learned potential, ±0.1 kcal/mol)

conformer: shape | relative energy (kcal/mol)
- 1: C2-C3-C4-C5 -179°; C3-C4-C5-O6 -16°; C4-C5-O7-C8 42°; C5-O7-C8-O9 12°; O7-C8-C10-C11 180° | 0.00
- 2: C2-C3-C4-C5 70°; C3-C4-C5-O6 24°; C4-C5-O7-C8 -176°; C5-O7-C8-O9 -108°; O7-C8-C10-C11 -170° | 0.28
- 3: C2-C3-C4-C5 68°; C3-C4-C5-O6 27°; C4-C5-O7-C8 -43°; C5-O7-C8-O9 -10°; O7-C8-C10-C11 66° | 0.46
- 4: C2-C3-C4-C5 69°; C3-C4-C5-O6 26°; C4-C5-O7-C8 -40°; C5-O7-C8-O9 -12°; O7-C8-C10-C11 173° | 0.84
- 5: C2-C3-C4-C5 179°; C3-C4-C5-O6 -116°; C4-C5-O7-C8 -179°; C5-O7-C8-O9 -103°; O7-C8-C10-C11 178° | 0.93